Proton affinities, calculated (gas phase, 298.15 K, ±2 kJ/mol)

CN(C)C1NC1[Si](C)(C)C:

ion formed: atom, proton affinity (kJ/mol)
- C[NH+](C)C1NC1[Si](C)(C)C: N, 972

CN(C)C1NC1c1ccc(Cl)cc1:

- C[NH+](C)C1NC1c1ccc(Cl)cc1: N, 965

CN(C)C1NC1c1ccco1:

- C[NH+](C)C1NC1c1ccco1: N, 968

COC(=O)C1NC1[SiH3]:

- COC(=O)C1[NH2+]C1[SiH3]: N, 912
- COC(=[OH+])C1NC1[SiH3]: O, 860

COC(=O)C1NC1c1ccc(N)cc1:

- COC(=O)C1[NH2+]C1c1ccc(N)cc1: N, 942
- COC(=O)C1NC1c1ccc([NH3+])cc1: N, 887
- COC(=[OH+])C1NC1c1ccc(N)cc1: O, 874

COC1NC1Br:

- COC1[NH2+]C1Br: N, 886
- C[OH+]C1NC1Br: O, 797